# Electron affinities of radicals, computed (gas phase, 298.15 K, ±1.8 kJ/mol)

radical,anion,electron affinity (kJ/mol)
[NH]C(=S)CCO,[NH-]C(=S)CCO,307.6